Calculated deprotonation enthalpies (gas phase, 298.15 K, ±2 kJ/mol)

C#Cn1nc(C(=O)OC)c(CCNc2nc(Cl)no2)c1N

| ion formed | atom | deprotonation enthalpy (kJ/mol) |
| --- | --- | --- |
| C#Cn1nc(C(=O)OC)c(CCNc2nc(Cl)no2)c1[NH-] | N | 1388.2 |
| C#Cn1nc(C(=O)OC)c(CC[N-]c2nc(Cl)no2)c1N | N | 1392.0 |
| [C-]#Cn1nc(C(=O)OC)c(CCNc2nc(Cl)no2)c1N | C | 1468.5 |

O=[N+]([O-])C1C=CC([N+](=O)[O-])C=C1

| ion formed | atom | deprotonation enthalpy (kJ/mol) |
| --- | --- | --- |
| O=[N+]([O-])[C-]1C=CC([N+](=O)[O-])C=C1 | C | 1328.8 |

NNc1nnc2c(n1)NCC2S

| ion formed | atom | deprotonation enthalpy (kJ/mol) |
| --- | --- | --- |
| NNc1nnc2c(n1)[N-]CC2S | N | 1414.8 |
| NNc1nnc2c(n1)NCC2[S-] | S | 1423.3 |
| N[N-]c1nnc2c(n1)NCC2S | N | 1466.2 |
| [NH-]Nc1nnc2c(n1)NCC2S | N | 1536.9 |

CS(=O)(=O)c1ccc(OO)cc1

| ion formed | atom | deprotonation enthalpy (kJ/mol) |
| --- | --- | --- |
| CS(=O)(=O)c1ccc(O[O-])cc1 | O | 1426.3 |
| [CH2-]S(=O)(=O)c1ccc(OO)cc1 | C | 1516.5 |